Computed conformers (gas phase, atoms numbered as in the SMILES, hydrogens last, machine-learned potential, ±0.4 kJ/mol)

N#CC/C=C/[C@H]1C[C@@H]1O

| conformer | shape | energy above the lowest (kJ/mol) |
| --- | --- | --- |
| 1 | C2-C3-C4-C5 2°; C4-C5-C6-C7 13°; C7-C8-O9-H18 -150° | 0.0 |
| 2 | C2-C3-C4-C5 0°; C4-C5-C6-C7 18°; C7-C8-O9-H18 77° | 1.4 |
| 3 | C2-C3-C4-C5 122°; C4-C5-C6-C7 16°; C7-C8-O9-H18 77° | 2.6 |
| 4 | C2-C3-C4-C5 0°; C4-C5-C6-C7 -97°; C7-C8-O9-H18 74° | 3.6 |
| 5 | C2-C3-C4-C5 1°; C4-C5-C6-C7 -90°; C7-C8-O9-H18 -146° | 4.3 |

18
N#CC/C=C/[C@H]1C[C@@H]1O conformer 1, 0.0 kJ/mol
N -2.1923 3.2647 -0.8136
C -1.3902 2.9455 -0.0454
C -0.3753 2.5198 0.9167
C 0.2329 1.1817 0.5910
C -0.0704 0.4427 -0.4753
C 0.5002 -0.8849 -0.7812
C 1.2878 -1.6814 0.2314
C -0.0838 -2.1199 -0.1362
O -0.1659 -3.3027 -0.8710
H 0.4007 3.2865 0.9534
H -0.8357 2.4981 1.9058
H 0.9784 0.8413 1.2986
H -0.8067 0.8180 -1.1790
H 0.7948 -1.0388 -1.8109
H 2.0941 -2.2850 -0.1553
H 1.4448 -1.2712 1.2169
H -0.8732 -1.9621 0.5892
H -0.9402 -3.2522 -1.4350

18
N#CC/C=C/[C@H]1C[C@@H]1O conformer 2, 1.4 kJ/mol
N 1.4800 -1.4077 3.5293
C 1.7636 -0.6177 2.7348
C 2.1019 0.3793 1.7210
C 1.0183 0.5837 0.6969
C -0.1490 -0.0570 0.6775
C -1.2018 0.1356 -0.3427
C -0.9204 0.7666 -1.6851
C -1.2084 -0.7016 -1.5801
O -2.4555 -1.1817 -1.9840
H 2.3203 1.3194 2.2304
H 3.0291 0.0685 1.2365
H 1.2441 1.3259 -0.0588
H -0.3655 -0.7850 1.4529
H -2.1959 0.3133 0.0459
H -1.7017 1.3843 -2.1005
H 0.0890 1.0692 -1.9193
H -0.3798 -1.3870 -1.7121
H -2.4683 -1.2083 -2.9428

18
N#CC/C=C/[C@H]1C[C@@H]1O conformer 3, 2.6 kJ/mol
N -0.2136 -1.7859 3.8599
C -0.1898 -2.0555 2.7360
C -0.1742 -2.3707 1.3044
C -0.4534 -1.1538 0.4666
C 0.3920 -0.6979 -0.4564
C 0.1817 0.5067 -1.2861
C -0.8438 1.5568 -0.9319
C 0.6188 1.8434 -0.7767
O 1.2550 2.6686 -1.7057
H 0.7978 -2.7931 1.0529
H -0.9254 -3.1421 1.1286
H -1.3951 -0.6504 0.6466
H 1.3268 -1.2266 -0.6168
H 0.3628 0.3834 -2.3456
H -1.3454 2.0345 -1.7594
H -1.4339 1.4301 -0.0371
H 1.0208 1.8751 0.2288
H 1.0187 3.5772 -1.5083

18
N#CC/C=C/[C@H]1C[C@@H]1O conformer 4, 3.6 kJ/mol
N 1.9165 0.0727 3.6478
C 1.6301 0.8006 2.7971
C 1.2574 1.7014 1.7080
C 0.6780 0.9889 0.5154
C 0.5027 -0.3277 0.4203
C -0.0775 -1.0189 -0.7531
C -1.5487 -1.3965 -0.7620
C -1.0134 -0.3479 -1.6919
O -0.8422 -0.6626 -3.0433
H 0.5436 2.4286 2.0989
H 2.1442 2.2657 1.4147
H 0.4046 1.6357 -0.3094
H 0.7963 -0.9614 1.2512
H 0.5629 -1.7534 -1.2238
H -1.8068 -2.3511 -1.1945
H -2.1532 -1.0706 0.0713
H -1.2860 0.6810 -1.4927
H -1.7087 -0.6844 -3.4540

N#CC/C=C\[C@H]1C[C@H]1O

| conformer | shape | energy above the lowest (kJ/mol) |
| --- | --- | --- |
| 1 | C2-C3-C4-C5 66°; C4-C5-C6-C7 -165°; C7-C8-O9-H18 154° | 0.0 |
| 2 | C2-C3-C4-C5 105°; C4-C5-C6-C7 134°; C7-C8-O9-H18 -75° | 8.1 |
| 3 | C2-C3-C4-C5 -57°; C4-C5-C6-C7 -136°; C7-C8-O9-H18 -74° | 9.8 |
| 4 | C2-C3-C4-C5 -123°; C4-C5-C6-C7 -131°; C7-C8-O9-H18 -74° | 9.9 |
| 5 | C2-C3-C4-C5 126°; C4-C5-C6-C7 -128°; C7-C8-O9-H18 -74° | 10.9 |

18
N#CC/C=C\[C@H]1C[C@H]1O conformer 1, 0.0 kJ/mol
N -1.0731 0.3620 -2.5513
C -0.8368 1.1369 -1.7261
C -0.5492 2.0531 -0.6186
C -0.9403 1.4179 0.6973
C -0.3222 0.3415 1.1878
C 0.8395 -0.3045 0.5381
C 1.2555 -1.6939 0.9643
C 0.6216 -1.5100 -0.3645
O -0.6604 -2.0197 -0.5147
H 0.5150 2.2899 -0.6485
H -1.0944 2.9791 -0.7873
H -1.7855 1.8447 1.2178
H -0.6970 -0.0937 2.1054
H 1.6300 0.3642 0.2192
H 2.3064 -1.9319 1.0145
H 0.6321 -2.1594 1.7144
H 1.2518 -1.5714 -1.2430
H -1.0930 -1.5048 -1.2049

18
N#CC/C=C\[C@H]1C[C@H]1O conformer 2, 8.1 kJ/mol
N 0.0936 -4.1796 -0.1969
C 0.4660 -3.2224 0.3340
C 0.9359 -2.0019 0.9976
C 1.4468 -0.9822 0.0140
C 0.7970 0.1239 -0.3566
C -0.5453 0.5321 0.0880
C -0.7746 1.9711 0.5341
C -1.3368 1.4852 -0.7598
O -0.7386 1.8956 -1.9525
H 0.1179 -1.6050 1.5955
H 1.7288 -2.2861 1.6895
H 2.4165 -1.1884 -0.4184
H 1.2765 0.7850 -1.0664
H -1.1372 -0.2143 0.5969
H -1.4390 2.1468 1.3661
H 0.0820 2.6255 0.4661
H -2.4027 1.3063 -0.8216
H -0.9867 2.8085 -2.1096

18
N#CC/C=C\[C@H]1C[C@H]1O conformer 3, 9.8 kJ/mol
N 0.1647 -3.0935 0.7883
C 0.8667 -2.1840 0.6569
C 1.7337 -1.0156 0.4894
C 1.2568 0.1797 1.2817
C 0.0468 0.7237 1.1484
C -1.0117 0.1936 0.2508
C -1.8225 1.1405 -0.6012
C -0.8446 0.2010 -1.2392
O 0.3573 0.7145 -1.7401
H 1.7595 -0.7660 -0.5721
H 2.7401 -1.2989 0.7901
H 1.9593 0.6116 1.9811
H -0.1996 1.5881 1.7530
H -1.5392 -0.6710 0.6342
H -2.8792 0.9614 -0.7250
H -1.5195 2.1777 -0.5708
H -1.2300 -0.6554 -1.7778
H 0.1612 1.1926 -2.5479

18
N#CC/C=C\[C@H]1C[C@H]1O conformer 4, 9.9 kJ/mol
N 0.3988 2.7231 3.2782
C 0.4914 1.7931 2.5976
C 0.6167 0.6252 1.7204
C 1.2237 0.9986 0.3971
C 0.6556 0.7809 -0.7888
C -0.6812 0.1701 -1.0139
C -0.8156 -0.9587 -2.0121
C -1.0068 -1.2184 -0.5498
O -0.0106 -1.8960 0.1586
H 1.2394 -0.1131 2.2265
H -0.3654 0.1788 1.5892
H 2.1940 1.4769 0.4364
H 1.1959 1.0945 -1.6743
H -1.5110 0.8654 -0.9849
H -1.6735 -0.9834 -2.6660
H 0.1109 -1.3228 -2.4330
H -2.0142 -1.3928 -0.1917
H -0.0481 -2.8215 -0.0896

N#CC/C=C\[C@H]1C[C@@H]1O

| conformer | shape | energy above the lowest (kJ/mol) |
| --- | --- | --- |
| 1 | C2-C3-C4-C5 51°; C4-C5-C6-C7 -176°; C7-C8-O9-H18 -144°; hydrogen bond O9-H···N1 2.21 Å | 0.0 |
| 2 | C2-C3-C4-C5 0°; C4-C5-C6-C7 -145°; C7-C8-O9-H18 -140°; hydrogen bond O9-H···N1 2.07 Å | 6.4 |
| 3 | C2-C3-C4-C5 107°; C4-C5-C6-C7 -124°; C7-C8-O9-H18 80° | 11.0 |
| 4 | C2-C3-C4-C5 -112°; C4-C5-C6-C7 51°; C7-C8-O9-H18 -149° | 14.4 |
| 5 | C2-C3-C4-C5 -120°; C4-C5-C6-C7 -155°; C7-C8-O9-H18 75° | 14.5 |

18
N#CC/C=C\[C@H]1C[C@@H]1O conformer 1, 0.0 kJ/mol
N 1.4644 -2.0959 0.6618
C 1.5921 -1.0085 1.0323
C 1.7063 0.3820 1.4811
C 1.3310 1.3645 0.3932
C 0.1932 1.2895 -0.3037
C -0.8353 0.2546 -0.0971
C -2.0613 0.1774 -0.9797
C -0.9988 -0.8480 -1.1247
O -1.2938 -2.1278 -0.6761
H 2.7307 0.5463 1.8088
H 1.0679 0.4972 2.3596
H 2.0416 2.1514 0.1860
H 0.0219 2.0194 -1.0866
H -0.9802 -0.0921 0.9178
H -2.1622 0.9189 -1.7590
H -2.9790 -0.1446 -0.5130
H -0.3570 -0.7919 -1.9964
H -0.4817 -2.4924 -0.3042

18
N#CC/C=C\[C@H]1C[C@@H]1O conformer 2, 6.4 kJ/mol
N 0.7027 -1.4333 2.0830
C 1.3224 -1.1098 1.1628
C 2.1661 -0.7606 0.0217
C 1.6279 0.2579 -0.9468
C 0.4658 0.9157 -0.9333
C -0.6250 0.8302 0.0718
C -2.0573 0.9512 -0.3943
C -1.5599 -0.3534 0.1195
O -2.0589 -0.7573 1.3493
H 2.3847 -1.6875 -0.5126
H 3.1199 -0.4109 0.4221
H 2.3140 0.4608 -1.7597
H 0.3046 1.6068 -1.7540
H -0.4210 1.2609 1.0430
H -2.2256 1.0440 -1.4578
H -2.7465 1.4821 0.2433
H -1.3844 -1.1449 -0.6013
H -1.3295 -1.1518 1.8433

18
N#CC/C=C\[C@H]1C[C@@H]1O conformer 3, 11.0 kJ/mol
N -2.4846 2.4773 0.4294
C -1.3601 2.2359 0.5480
C 0.0573 1.8957 0.7047
C 0.2469 0.7452 1.6589
C 0.5954 -0.4878 1.2868
C 0.8154 -0.9262 -0.1147
C 0.0296 -2.0926 -0.6798
C -0.2179 -0.6969 -1.1640
O 0.2700 -0.3001 -2.4122
H 0.5750 2.7808 1.0747
H 0.4619 1.6617 -0.2782
H 0.0842 0.9603 2.7070
H 0.7345 -1.2342 2.0606
H 1.8328 -0.8664 -0.4815
H 0.5579 -2.7583 -1.3447
H -0.7236 -2.5459 -0.0520
H -1.1434 -0.2228 -0.8580
H -0.3314 -0.6256 -3.0852

18
N#CC/C=C\[C@H]1C[C@@H]1O conformer 4, 14.4 kJ/mol
N -0.5234 0.4698 3.7288
C 0.2442 0.4558 2.8644
C 1.1984 0.4454 1.7518
C 0.8239 1.4413 0.6870
C 0.4036 1.1183 -0.5376
C 0.1747 -0.2572 -1.0484
C -0.6845 -1.2489 -0.2861
C -1.1923 -0.6399 -1.5424
O -1.3030 -1.5059 -2.6319
H 1.2392 -0.5617 1.3436
H 2.1839 0.6809 2.1549
H 0.9194 2.4851 0.9571
H 0.2025 1.9303 -1.2281
H 0.9802 -0.6974 -1.6239
H -0.4045 -2.2898 -0.3436
H -1.1298 -0.9288 0.6444
H -1.9767 0.1034 -1.4560
H -1.1558 -1.0006 -3.4338

N#CCCOC(=N)CC=O

| conformer | shape | energy above the lowest (kJ/mol) |
| --- | --- | --- |
| 1 | C2-C3-C4-O5 -52°; C3-C4-O5-C6 -75°; C4-O5-C6-N7 -3°; O5-C6-C8-C9 -74°; C6-C8-C9-O10 -130° | 0.0 |
| 2 | C2-C3-C4-O5 -174°; C3-C4-O5-C6 -80°; C4-O5-C6-N7 3°; O5-C6-C8-C9 180°; C6-C8-C9-O10 1°; hydrogen bond N7-H···O10 2.07 Å | 0.2 |
| 3 | C2-C3-C4-O5 63°; C3-C4-O5-C6 -177°; C4-O5-C6-N7 -3°; O5-C6-C8-C9 179°; C6-C8-C9-O10 1°; hydrogen bond N7-H···O10 2.07 Å | 0.4 |
| 4 | C2-C3-C4-O5 56°; C3-C4-O5-C6 77°; C4-O5-C6-N7 0°; O5-C6-C8-C9 -63°; C6-C8-C9-O10 -126° | 1.1 |
| 5 | C2-C3-C4-O5 -174°; C3-C4-O5-C6 -77°; C4-O5-C6-N7 -5°; O5-C6-C8-C9 -77°; C6-C8-C9-O10 -4° | 1.3 |

18
N#CCCOC(=N)CC=O conformer 1, 0.0 kJ/mol
N -1.8208 -2.0197 -1.6749
C -0.9010 -1.3525 -1.8869
C 0.2669 -0.5015 -2.1083
C 1.3251 -0.7215 -1.0343
O 0.7738 -0.5934 0.2748
C 0.5126 0.6599 0.7006
N 0.8054 1.6730 -0.0024
C -0.1841 0.6143 2.0295
C -1.6231 0.1638 1.8644
O -2.5485 0.7605 2.3529
H -0.0470 0.5400 -2.1053
H 0.6932 -0.7264 -3.0853
H 2.1307 -0.0035 -1.1684
H 1.7096 -1.7362 -1.0726
H 0.5344 2.5242 0.4766
H 0.3229 -0.1189 2.6597
H -0.1732 1.5863 2.5144
H -1.7767 -0.7483 1.2656

18
N#CCCOC(=N)CC=O conformer 2, 0.2 kJ/mol
N -1.5576 -1.1441 4.3362
C -1.2220 -1.1583 3.2301
C -0.8222 -1.1356 1.8253
C -1.2293 0.1865 1.1827
O -0.9680 0.1678 -0.2186
C 0.3165 0.3965 -0.5889
N 1.2363 0.5513 0.2618
C 0.3758 0.4230 -2.0912
C 1.7077 0.6720 -2.7435
O 2.7590 0.8378 -2.1752
H 0.2564 -1.2576 1.7579
H -1.3051 -1.9637 1.3082
H -0.6940 1.0109 1.6483
H -2.3008 0.3401 1.2708
H 2.1161 0.7215 -0.2151
H -0.0113 -0.5224 -2.4817
H -0.3222 1.1789 -2.4613
H 1.6648 0.6953 -3.8457

18
N#CCCOC(=N)CC=O conformer 3, 0.4 kJ/mol
N -0.0727 2.7115 2.7930
C -0.5453 2.6245 1.7422
C -1.1299 2.5098 0.4055
C -0.3342 1.5737 -0.4838
O -0.3926 0.2880 0.1247
C 0.3195 -0.6782 -0.5044
N 0.9393 -0.4415 -1.5782
C 0.2080 -1.9461 0.2958
C 0.9089 -3.1717 -0.2216
O 1.5741 -3.2415 -1.2259
H -2.1540 2.1528 0.5029
H -1.1603 3.4997 -0.0484
H 0.7032 1.8897 -0.5780
H -0.7686 1.5332 -1.4815
H 1.4098 -1.2847 -1.8913
H 0.5721 -1.7586 1.3100
H -0.8483 -2.1976 0.4252
H 0.7709 -4.0632 0.4136

18
N#CCCOC(=N)CC=O conformer 4, 1.1 kJ/mol
N 2.1532 0.2549 -2.9679
C 1.4029 0.9007 -2.3715
C 0.4433 1.6976 -1.6087
C -0.7635 0.8729 -1.1833
O -0.3756 -0.2765 -0.4322
C -0.0362 -0.0687 0.8570
N -0.0609 1.0889 1.3709
C 0.3279 -1.3733 1.5081
C -0.8468 -2.3269 1.5334
O -1.2500 -2.8420 2.5450
H 0.9349 2.1072 -0.7292
H 0.1066 2.5300 -2.2263
H -1.2845 0.4754 -2.0492
H -1.4306 1.4926 -0.5886
H 0.2003 1.0478 2.3493
H 0.6805 -1.2162 2.5234
H 1.1171 -1.8361 0.9107
H -1.3189 -2.5283 0.5592